Molecules relaxed and distorted: calculated positions (Å); atoms in the order of the SMILES, hydrogens last

# C=C/C=C(/N)C(=O)CC=C

Relaxed:
atom x y z
C1 2.51 0.83 1.41
C2 1.46 0.37 0.70
C3 1.29 -1.03 0.40
C4 0.26 -1.63 -0.24
N5 0.28 -2.98 -0.58
C6 -1.03 -0.99 -0.64
O7 -1.68 -1.49 -1.54
C8 -1.61 0.19 0.11
C9 -1.68 1.41 -0.76
C10 -1.30 2.63 -0.38
H11 3.25 0.16 1.81
H12 2.63 1.89 1.60
H13 0.76 1.08 0.30
H14 2.13 -1.67 0.66
H15 -0.37 -3.20 -1.31
H16 1.20 -3.36 -0.74
H17 -2.63 -0.12 0.36
H18 -1.08 0.40 1.04
H19 -2.08 1.25 -1.76
H20 -0.91 2.81 0.61
H21 -1.39 3.47 -1.05

5.53 eV higher:
atom x y z
C1 2.55 0.84 1.44
C2 1.52 0.49 0.81
C3 1.28 -0.91 0.29
C4 0.24 -1.63 -0.16
N5 0.24 -2.96 -0.73
C6 -0.98 -0.88 -0.56
O7 -1.63 -1.58 -1.52
C8 -1.55 0.09 0.15
C9 -1.74 1.49 -0.79
C10 -1.32 2.52 -0.38
H11 3.21 0.23 1.83
H12 2.61 1.95 1.56
H13 0.67 1.24 0.28
H14 2.21 -1.59 0.72
H15 -0.36 -3.22 -1.30
H16 1.12 -3.31 -0.67
H17 -2.59 -0.12 0.45
H18 -1.11 0.39 1.15
H19 -2.05 1.20 -1.69
H20 -0.89 2.71 0.69
H21 -1.38 3.50 -0.93

# CCC/C(CCl)=N\C

Relaxed:
atom x y z
C1 0.18 -2.60 0.54
C2 0.12 -1.09 0.74
C3 0.27 -0.33 -0.58
C4 0.27 1.17 -0.41
C5 1.57 1.88 -0.58
Cl6 2.83 1.24 0.52
N7 -0.73 1.91 -0.14
C8 -2.06 1.33 -0.01
H9 -0.61 -2.93 -0.13
H10 0.07 -3.13 1.48
H11 1.14 -2.89 0.10
H12 0.92 -0.77 1.42
H13 -0.82 -0.82 1.21
H14 1.21 -0.63 -1.05
H15 -0.53 -0.63 -1.26
H16 1.96 1.74 -1.59
H17 1.45 2.94 -0.37
H18 -2.33 1.32 1.04
H19 -2.77 1.98 -0.52
H20 -2.16 0.31 -0.41

4.89 eV higher:
atom x y z
C1 0.16 -2.43 0.50
C2 0.19 -1.14 0.63
C3 0.20 -0.26 -0.53
C4 0.37 1.24 -0.50
C5 1.62 1.91 -0.57
Cl6 2.88 1.34 0.63
N7 -0.64 1.86 -0.17
C8 -2.16 1.32 0.02
H9 -0.60 -2.91 -0.06
H10 0.06 -3.12 1.61
H11 1.17 -2.83 0.14
H12 0.81 -0.94 1.33
H13 -0.78 -0.85 1.23
H14 1.15 -0.65 -1.01
H15 -0.51 -0.70 -1.22
H16 1.91 1.72 -1.45
H17 1.58 2.97 -0.34
H18 -2.36 1.33 0.93
H19 -2.74 2.00 -0.59
H20 -2.22 0.35 -0.42

# C#CC[C@@H](CN)CC#CC

0.26 eV higher:
atom x y z
C1 -0.46 3.02 -2.39
C2 -0.01 1.95 -2.07
C3 0.51 0.65 -1.66
C4 -0.58 -0.28 -1.11
C5 0.01 -1.66 -0.87
N6 -0.98 -2.57 -0.30
C7 -1.22 0.30 0.16
C8 -0.28 0.36 1.29
C9 0.52 0.39 2.19
C10 1.41 0.36 3.30
H11 -0.85 3.96 -2.68
H12 1.28 0.79 -0.90
H13 0.99 0.17 -2.52
H14 -1.38 -0.37 -1.85
H15 0.33 -2.07 -1.83
H16 0.91 -1.56 -0.24
H17 -1.09 -2.38 0.69
H18 -0.66 -3.53 -0.37
H19 -2.08 -0.31 0.44
H20 -1.59 1.30 -0.05
H21 0.96 0.44 4.25
H22 2.15 -0.41 3.27
H23 2.08 1.35 3.24

Relaxed:
atom x y z
C1 -0.46 3.02 -2.39
C2 -0.01 1.95 -2.07
C3 0.51 0.65 -1.66
C4 -0.58 -0.28 -1.11
C5 0.01 -1.66 -0.87
N6 -0.98 -2.57 -0.30
C7 -1.22 0.30 0.16
C8 -0.28 0.36 1.29
C9 0.52 0.39 2.19
C10 1.47 0.45 3.29
H11 -0.85 3.96 -2.68
H12 1.28 0.79 -0.90
H13 0.99 0.17 -2.52
H14 -1.38 -0.37 -1.85
H15 0.33 -2.07 -1.83
H16 0.91 -1.56 -0.24
H17 -1.09 -2.38 0.69
H18 -0.66 -3.53 -0.37
H19 -2.08 -0.31 0.44
H20 -1.59 1.30 -0.05
H21 0.96 0.44 4.25
H22 2.15 -0.41 3.27
H23 2.08 1.35 3.24

# C=CC(C=C)O/C=C/c1ccncc1

9.24 eV higher:
atom x y z
C1 -3.26 2.83 -1.07
C2 -2.02 2.61 -1.60
C3 -1.11 1.72 -0.86
C4 0.15 2.68 -0.54
C5 1.32 2.55 -1.03
O6 -0.80 0.74 -1.67
C7 -0.16 -0.38 -0.96
C8 0.32 -0.56 0.28
C9 0.60 -1.80 0.98
C10 0.72 -3.31 0.33
C11 1.08 -4.15 0.87
N12 1.77 -4.15 1.97
C13 1.95 -2.90 2.55
C14 1.47 -1.74 2.02
H15 -3.99 3.64 -1.61
H16 -3.66 2.45 -0.16
H17 -1.74 2.93 -2.53
H18 -1.52 1.38 0.24
H19 -0.19 3.53 0.27
H20 2.06 3.07 -0.71
H21 1.65 1.73 -1.69
H22 -0.02 -1.27 -1.72
H23 0.23 0.31 0.99
H24 -0.07 -3.17 -0.72
H25 1.17 -5.15 0.42
H26 2.59 -2.97 3.43
H27 1.74 -0.88 2.50

Relaxed:
atom x y z
C1 -3.28 2.87 -1.09
C2 -2.08 2.56 -1.57
C3 -1.07 1.78 -0.79
C4 0.11 2.65 -0.46
C5 1.33 2.51 -0.96
O6 -0.70 0.67 -1.61
C7 -0.18 -0.42 -1.00
C8 0.18 -0.55 0.28
C9 0.73 -1.79 0.84
C10 0.57 -3.05 0.25
C11 1.15 -4.15 0.85
N12 1.85 -4.12 1.98
C13 1.98 -2.92 2.55
C14 1.45 -1.75 2.03
H15 -3.98 3.46 -1.66
H16 -3.60 2.55 -0.10
H17 -1.77 2.88 -2.55
H18 -1.53 1.40 0.12
H19 -0.11 3.46 0.23
H20 2.13 3.19 -0.70
H21 1.57 1.70 -1.65
H22 -0.07 -1.23 -1.71
H23 0.14 0.30 0.95
H24 -0.01 -3.17 -0.65
H25 1.04 -5.13 0.39
H26 2.55 -2.89 3.48
H27 1.60 -0.81 2.55